Calculated conformers (gas phase, atoms numbered as in the SMILES, hydrogens last, machine-learned potential, ±0.4 kJ/mol)

C#CC[C@H]1[C@@H]2[C@@H](c3ccco3)[C@H]12

conformer  shape                               energy above the lowest (kJ/mol)
1          C2-C3-C4-C5 86°; C5-C6-C7-C8 -145°  0.00
2          C2-C3-C4-C5 -36°; C5-C6-C7-C8 37°   1.03
3          C2-C3-C4-C5 83°; C5-C6-C7-C8 -70°   9.18

C=C(C)[C@H]1[C@@H]2[C@@H](c3ccc(OC)cc3)[C@H]12

conformer  shape                                                     energy above the lowest (kJ/mol)
1          C1-C2-C4-C5 -33°; C5-C6-C7-C8 -147°; C9-C10-O11-C12 180°  0.00
2          C1-C2-C4-C5 -34°; C5-C6-C7-C8 120°; C9-C10-O11-C12 0°     7.71

C=C[C@@H]1[C@@H]2[C@H](CN)[C@H]12

conformer  shape                                                 energy above the lowest (kJ/mol)
1          C1-C2-C3-C4 -42°; C4-C5-C6-N7 68°; C5-C6-N7-H17 -64°  0.00
2          C1-C2-C3-C4 114°; C4-C5-C6-N7 82°; C5-C6-N7-H17 -65°  3.85